# Enthalpies of isomers (computed, isolated molecules, 298.15 K)

## C12H13N5O3S (±0.3 kcal/mol)

| isomer | enthalpy above the lowest of these (kcal/mol) |
| --- | --- |
| CC(=O)c1nnnn1/C(=C\S(C)(=O)=O)Cc1cccnc1 | 0.0 |
| CC(=O)c1nnnn1/C(=C/S(C)(=O)=O)Cc1cccnc1 | 1.7 |

## C4H8N2O2S (±0.19 kcal/mol)

| isomer | enthalpy above the lowest of these (kcal/mol) |
| --- | --- |
| CSCC(=O)O/N=C\N | 0.0 |
| CSCC(=O)O/N=C/N | 3.4 |

## C15H18N8S (±1 kcal/mol)

| isomer | enthalpy above the lowest of these (kcal/mol) |
| --- | --- |
| c1cc2n[nH]nc2nc1Cn1nnc2c1[C@@H]1CCCCCN[C@@H]1S2 | 0.0 |
| N#C[C@@H]1C[C@@H](/N=C/c2nnns2)CC[C@]1(NN)Nc1ccccc1 | 5.3 |

## C8H9BrF2N2 (±0.6 kcal/mol)

| isomer | enthalpy above the lowest of these (kcal/mol) |
| --- | --- |
| FC(F)[C@@]1(Br)CCc2[nH]ncc2C1 | 0.0 |
| Cc1c(Br)cnc(CN)c1C(F)F | 1.2 |